Effects of one substituent (calculated, isolated molecules, 298.15 K, ±0.6 kcal/mol)

Bond dissociation enthalpy:

| substituent | molecule | product | bond dissociation enthalpy (kcal/mol) |
| --- | --- | --- | --- |
| 2-furyl | O=C(O)CNc1ccco1 | O=C(O)C[N]c1ccco1 + [H] | 79.2 |
| amino | NNCC(=O)O | N[N]CC(=O)O + [H] | 81.6 |
| 4-aminophenyl | Nc1ccc(NCC(=O)O)cc1 | Nc1ccc([N]CC(=O)O)cc1 + [H] | 82.0 |
| isopropyl | CC(C)NCC(=O)O | CC(C)[N]CC(=O)O + [H] | 95.6 |
| oxiranyl | O=C(O)CNC1CO1 | O=C(O)C[N]C1CO1 + [H] | 97.3 |
| 2-hydroxyethyl | O=C(O)CNCCO | O=C(O)C[N]CCO + [H] | 97.9 |
| hydroxymethyl | O=C(O)CNCO | O=C(O)C[N]CO + [H] | 99.0 |
| dihydroxyboryl | O=C(O)CNB(O)O | O=C(O)C[N]B(O)O + [H] | 110.3 |

| substituent | molecule | product | bond dissociation enthalpy (kcal/mol) |
| --- | --- | --- | --- |
| fluoro | CCc1cccc(C(=O)NCF)c1 | CCc1cc[c]c(C(=O)NCF)c1 + [H] | 110.2 |
| methoxy | CCc1cccc(C(=O)NCOC)c1 | CCc1cc[c]c(C(=O)NCOC)c1 + [H] | 110.8 |
| isopropyl | CCc1cccc(C(=O)NCC(C)C)c1 | CCc1cc[c]c(C(=O)NCC(C)C)c1 + [H] | 110.8 |
| bromo | CCc1cccc(C(=O)NCBr)c1 | CCc1cc[c]c(C(=O)NCBr)c1 + [H] | 110.9 |
| amino | CCc1cccc(C(=O)NCN)c1 | CCc1cc[c]c(C(=O)NCN)c1 + [H] | 111.0 |
| methylsulfonyl | CCc1cccc(C(=O)NCS(C)(=O)=O)c1 | CCc1cc[c]c(C(=O)NCS(C)(=O)=O)c1 + [H] | 111.3 |
| carboxy | CCc1cccc(C(=O)NCC(=O)O)c1 | CCc1cc[c]c(C(=O)NCC(=O)O)c1 + [H] | 111.4 |
| hydroxy | CCc1cccc(C(=O)NCO)c1 | CCc1cc[c]c(C(=O)NCO)c1 + [H] | 111.5 |

Deprotonation enthalpy:

| substituent | molecule | product | deprotonation enthalpy (kcal/mol) |
| --- | --- | --- | --- |
| nitro | O=C(OC[N+](=O)[O-])C(O)[N+](=O)[O-] | O=C(O[CH-][N+](=O)[O-])C(O)[N+](=O)[O-] | 331.1 |
| acetyl | CC(=O)COC(=O)C(O)[N+](=O)[O-] | CC(=O)[CH-]OC(=O)C(O)[N+](=O)[O-] | 337.4 |
| formyl | O=CCOC(=O)C(O)[N+](=O)[O-] | O=C[CH-]OC(=O)C(O)[N+](=O)[O-] | 343.8 |
| carboxy | O=C(O)COC(=O)C(O)[N+](=O)[O-] | O=C(O)[CH-]OC(=O)C(O)[N+](=O)[O-] | 350.0 |
| methylsulfonyl | CS(=O)(=O)COC(=O)C(O)[N+](=O)[O-] | CS(=O)(=O)[CH-]OC(=O)C(O)[N+](=O)[O-] | 350.1 |
| cyano | N#CCOC(=O)C(O)[N+](=O)[O-] | N#C[CH-]OC(=O)C(O)[N+](=O)[O-] | 350.6 |
| methoxycarbonyl | COC(=O)COC(=O)C(O)[N+](=O)[O-] | COC(=O)[CH-]OC(=O)C(O)[N+](=O)[O-] | 353.5 |
| carbamoyl | NC(=O)COC(=O)C(O)[N+](=O)[O-] | NC(=O)[CH-]OC(=O)C(O)[N+](=O)[O-] | 357.0 |